# Effects of one substituent (computed, isolated molecules, 298.15 K)

## Bond dissociation enthalpy (±2 kJ/mol)

substituent: molecule, product, bond dissociation enthalpy (kJ/mol)
- mercapto: O=C(S)CC(F)F, O=[C]S + [CH2]C(F)F, 340
- H: O=CCC(F)F, [CH]=O + [CH2]C(F)F, 350
- 4-fluorophenyl: O=C(CC(F)F)c1ccc(F)cc1, O=[C]c1ccc(F)cc1 + [CH2]C(F)F, 355
- 4-(trifluoromethyl)phenyl: O=C(CC(F)F)c1ccc(C(F)(F)F)cc1, O=[C]c1ccc(C(F)(F)F)cc1 + [CH2]C(F)F, 356
- 2-hydroxyethyl: O=C(CCO)CC(F)F, O=[C]CCO + [CH2]C(F)F, 358
- chloro: O=C(Cl)CC(F)F, O=[C]Cl + [CH2]C(F)F, 359
- acetoxy: CC(=O)OC(=O)CC(F)F, CC(=O)O[C]=O + [CH2]C(F)F, 376
- methoxy: COC(=O)CC(F)F, CO[C]=O + [CH2]C(F)F, 395

## Deprotonation enthalpy (±1.8 kJ/mol)

substituent: molecule, product, deprotonation enthalpy (kJ/mol)
- nitro: O=C(O)CC[N+](=O)[O-], O=C(O)C[CH-][N+](=O)[O-], 1397
- formyl: O=CCCC(=O)O, O=C[CH-]CC(=O)O, 1419
- acetyl: CC(=O)CCC(=O)O, CC(=O)[CH-]CC(=O)O, 1431
- carboxy: O=C(O)CCC(=O)O, O=C(O)[CH-]CC(=O)O, 1469
- methoxycarbonyl: COC(=O)CCC(=O)O, COC(=O)[CH-]CC(=O)O, 1470
- methylsulfonyl: CS(=O)(=O)CCC(=O)O, CS(=O)(=O)[CH-]CC(=O)O, 1472
- cyano: N#CCCC(=O)O, N#C[CH-]CC(=O)O, 1477
- methylsulfinyl: CS(=O)CCC(=O)O, CS(=O)[CH-]CC(=O)O, 1511

## Loss of hydrogen chloride (±4 kJ/mol)

substituent: molecule, product, reaction enthalpy (kJ/mol)
- isopropenyl: C=C(C)C(Cl)CS(C)(=O)=O, C=C(C)C=CS(C)(=O)=O + Cl, 47
- mercapto: CS(=O)(=O)CC(S)Cl, CS(=O)(=O)C=CS + Cl, 49
- 4-(trifluoromethyl)phenyl: CS(=O)(=O)CC(Cl)c1ccc(C(F)(F)F)cc1, CS(=O)(=O)C=Cc1ccc(C(F)(F)F)cc1 + Cl, 56
- phenyl: CS(=O)(=O)CC(Cl)c1ccccc1, CS(=O)(=O)C=Cc1ccccc1 + Cl, 56
- dimethylphosphino: CP(C)C(Cl)CS(C)(=O)=O, CP(C)C=CS(C)(=O)=O + Cl, 62
- H: CS(=O)(=O)CCCl, C=CS(C)(=O)=O + Cl, 68